## Computed geometry and vibrations (isolated molecules, Å, at the energy minimum)

### C=Cc1cccc(C(=O)NCF)c1, C10H10FNO

Harmonic vibrations (cm^-1): 41, 66, 83, 93, 136, 151, 214, 263, 290, 364, 422, 444, 458, 479, 542, 583, 595, 652, 669, 717, 724, 766, 831, 884, 937, 940, 946, 989, 1001, 1016, 1017, 1037, 1071, 1112, 1150, 1188, 1219, 1238, 1304, 1316, 1337, 1355, 1376, 1439, 1461, 1469, 1501, 1523, 1526, 1627, 1653, 1682, 1752, 3100, 3151, 3158, 3166, 3178, 3198, 3214, 3214, 3245, 3619
Zero-point energy: 114.2 kcal/mol
Entropy at 298.15 K (vibrations below 60 cm^-1 counted as 60): 454.4 J/(mol K)
Rotational constants (GHz): 0.986, 0.689, 0.432

23
C10H10FNO
C 1.7248 2.2255 -1.5829
C 1.1598 1.1793 -2.1927
C 0.3299 0.1527 -1.5485
C 0.0271 -1.0205 -2.2406
C -0.7568 -2.0136 -1.6608
C -1.2539 -1.8462 -0.3783
C -0.9470 -0.6838 0.3333
C -1.5591 -0.5293 1.6860
O -2.6860 -0.9165 1.9226
N -0.8124 0.0613 2.6841
C 0.5683 0.3425 2.6908
F 0.8296 1.6770 2.3717
C -0.1723 0.3105 -0.2525
H 2.3213 2.9300 -2.1428
H 1.6180 2.4035 -0.5217
H 1.3252 1.0426 -3.2554
H 0.4093 -1.1542 -3.2442
H -0.9846 -2.9120 -2.2162
H -1.8877 -2.5905 0.0809
H -1.3314 0.1927 3.5365
H 0.9725 0.1876 3.6870
H 1.0891 -0.2669 1.9593
H 0.0163 1.2283 0.2845

### C#CC[C@H](C)c1ccc2cc(/C=N\O)cc(C(F)F)c2c1Cl, C17H14ClF2NO

Harmonic vibrations (cm^-1): 15, 28, 37, 43, 76, 106, 113, 126, 134, 161, 169, 203, 221, 234, 238, 252, 257, 281, 341, 350, 366, 371, 394, 422, 438, 475, 498, 506, 524, 550, 556, 571, 582, 625, 645, 650, 656, 688, 728, 735, 804, 822, 832, 866, 900, 907, 931, 934, 936, 943, 964, 977, 984, 1016, 1034, 1052, 1099, 1104, 1146, 1152, 1175, 1206, 1214, 1239, 1266, 1283, 1307, 1343, 1356, 1360, 1367, 1382, 1388, 1400, 1407, 1411, 1421, 1443, 1484, 1491, 1504, 1507, 1537, 1607, 1648, 1665, 1689, 2177, 3033, 3044, 3077, 3091, 3111, 3127, 3168, 3169, 3186, 3211, 3217, 3254, 3462, 3840
Zero-point energy: 170.2 kcal/mol
Entropy at 298.15 K (vibrations below 60 cm^-1 counted as 60): 615.8 J/(mol K)
Rotational constants (GHz): 0.364, 0.172, 0.133

36
C17H14ClF2NO
C -1.6980 -4.2670 -0.7444
C -0.7892 -4.1710 0.0412
C 0.3283 -4.0206 0.9694
C 1.2678 -2.8642 0.5997
C 2.3928 -2.7646 1.6306
C 0.5599 -1.5329 0.4734
C -0.5329 -1.2415 1.3189
C -1.1387 -0.0212 1.2858
C -0.7177 0.9767 0.3779
C -1.3931 2.2189 0.4030
C -1.0390 3.2305 -0.4569
C -1.6398 4.5641 -0.5307
N -2.5690 5.1323 0.1453
O -3.1084 4.3129 1.1386
C -0.0042 2.9687 -1.3878
C 0.6741 1.7783 -1.4525
C 1.6695 1.6449 -2.5838
F 1.2079 0.7419 -3.4909
F 1.7936 2.8230 -3.2539
C 0.3572 0.7237 -0.5257
C 0.9925 -0.5524 -0.4022
Cl 2.4237 -0.9193 -1.3228
H -2.4981 -4.3570 -1.4363
H 0.9168 -4.9395 0.9740
H -0.0516 -3.9003 1.9858
H 1.7019 -3.1082 -0.3684
H 1.9860 -2.5227 2.6134
H 3.1023 -1.9868 1.3550
H 2.9305 -3.7101 1.7052
H -0.8866 -1.9941 2.0076
H -1.9619 0.2036 1.9500
H -2.1894 2.3503 1.1152
H -1.2392 5.2225 -1.2923
H -3.7673 4.8882 1.5332
H 0.2534 3.7429 -2.0942
H 2.6660 1.3501 -2.2801

### CO/C=N/C(=O)C[Si](C)(C)C, C7H15NO2Si

Harmonic vibrations (cm^-1): 19, 42, 52, 99, 128, 145, 158, 160, 168, 178, 192, 195, 220, 229, 263, 297, 374, 426, 559, 629, 643, 681, 689, 703, 713, 727, 742, 821, 836, 875, 878, 887, 958, 969, 1028, 1096, 1149, 1186, 1215, 1238, 1290, 1292, 1299, 1327, 1384, 1449, 1455, 1456, 1460, 1468, 1470, 1474, 1476, 1494, 1506, 1668, 1739, 3027, 3028, 3029, 3059, 3064, 3110, 3111, 3112, 3113, 3117, 3118, 3127, 3146, 3151, 3183
Zero-point energy: 134.1 kcal/mol
Entropy at 298.15 K (vibrations below 60 cm^-1 counted as 60): 514.8 J/(mol K)
Rotational constants (GHz): 1.649, 0.480, 0.426

26
C7H15NO2Si
C -1.9452 3.5368 -0.3250
O -0.8812 3.9264 0.5508
C 0.0250 2.9926 0.7948
N -0.0021 1.8363 0.2650
C 1.0260 0.9620 0.7067
O 1.4619 0.9755 1.8396
C 1.4355 -0.0327 -0.3222
Si 0.4028 -1.6187 -0.1847
C 0.8016 -2.4313 1.4427
C 0.8857 -2.7194 -1.6128
C -1.4113 -1.1982 -0.2781
H -2.5882 4.4054 -0.4020
H -1.5454 3.2594 -1.2969
H -2.4833 2.6897 0.0924
H 0.7896 3.3357 1.4861
H 1.3055 0.3776 -1.3235
H 2.4780 -0.3066 -0.1590
H 1.8441 -2.7505 1.4765
H 0.1751 -3.3094 1.6071
H 0.6427 -1.7373 2.2689
H 0.6570 -2.2483 -2.5698
H 1.9529 -2.9443 -1.5952
H 0.3453 -3.6662 -1.5704
H -1.6412 -0.6401 -1.1863
H -2.0136 -2.1083 -0.2755
H -1.7171 -0.5862 0.5708

### O[C@H]([C@H]1CC[C@H]2OCCC[C@H]2N1)n1ncnn1, C10H17N5O2

Harmonic vibrations (cm^-1): 34, 50, 55, 90, 155, 162, 185, 203, 230, 253, 278, 338, 356, 394, 410, 453, 496, 528, 542, 612, 615, 666, 716, 719, 742, 764, 831, 850, 864, 894, 897, 912, 924, 951, 967, 975, 1021, 1026, 1042, 1062, 1072, 1102, 1116, 1126, 1134, 1147, 1160, 1163, 1182, 1203, 1212, 1230, 1246, 1252, 1274, 1292, 1308, 1316, 1328, 1334, 1335, 1365, 1372, 1372, 1382, 1391, 1395, 1399, 1413, 1417, 1418, 1477, 1480, 1490, 1495, 1499, 1507, 1524, 1528, 2991, 3015, 3021, 3023, 3034, 3041, 3042, 3053, 3082, 3091, 3100, 3101, 3106, 3120, 3293, 3465, 3638
Zero-point energy: 182.9 kcal/mol
Entropy at 298.15 K (vibrations below 60 cm^-1 counted as 60): 496.7 J/(mol K)
Rotational constants (GHz): 0.882, 0.307, 0.292

34
C10H17N5O2
O -1.3010 2.3295 2.1746
C -1.1170 2.4123 0.8077
C -1.2564 1.0383 0.1528
C -0.8588 0.9878 -1.3132
C -1.1310 -0.4183 -1.8357
C -0.4809 -1.4955 -0.9837
O 0.9207 -1.4681 -1.2043
C 1.5521 -2.6665 -0.7509
C 0.8184 -3.3035 0.4290
C 0.2276 -2.2154 1.3146
C -0.7302 -1.3101 0.5208
N -0.5182 0.0698 0.9594
N 0.1913 3.0069 0.4924
N 1.3504 2.4399 0.7901
C 2.2042 3.3235 0.2915
N 1.5906 4.3741 -0.2861
N 0.3044 4.1535 -0.1486
H -1.0056 1.4350 2.4117
H -1.8247 3.1215 0.3844
H -2.3178 0.7838 0.2454
H 0.2030 1.2215 -1.4110
H -1.4167 1.7250 -1.8941
H -0.7803 -0.5299 -2.8609
H -2.2100 -0.5973 -1.8370
H -0.8837 -2.4655 -1.2995
H 1.6282 -3.3714 -1.5841
H 2.5596 -2.3742 -0.4572
H 1.5184 -3.9225 0.9897
H 0.0285 -3.9674 0.0756
H 1.0404 -1.5953 1.6995
H -0.2771 -2.6407 2.1801
H -1.7725 -1.5690 0.7325
H 0.4732 0.2798 0.8693
H 3.2707 3.2084 0.3454

### O[C@H]([C@H]1CC[C@H]2OCCC[C@@H]2N1)n1ncnn1, C10H17N5O2

Harmonic vibrations (cm^-1): 36, 42, 58, 84, 140, 153, 170, 218, 237, 262, 298, 341, 351, 368, 388, 422, 455, 470, 475, 523, 547, 605, 639, 713, 729, 754, 824, 828, 864, 881, 896, 913, 927, 935, 998, 1022, 1025, 1046, 1049, 1055, 1084, 1106, 1117, 1127, 1144, 1159, 1167, 1178, 1186, 1201, 1216, 1227, 1231, 1256, 1263, 1272, 1310, 1315, 1317, 1334, 1338, 1355, 1374, 1375, 1380, 1386, 1394, 1403, 1407, 1413, 1420, 1456, 1484, 1492, 1494, 1497, 1503, 1510, 1510, 2941, 2980, 3002, 3009, 3016, 3043, 3044, 3058, 3084, 3089, 3093, 3106, 3111, 3126, 3294, 3532, 3828
Zero-point energy: 182.3 kcal/mol
Entropy at 298.15 K (vibrations below 60 cm^-1 counted as 60): 504.0 J/(mol K)
Rotational constants (GHz): 0.984, 0.266, 0.224

34
C10H17N5O2
O -2.0141 -0.2351 3.0990
C -1.3000 0.5864 2.2235
C -0.7567 -0.2613 1.0869
C -1.8957 -0.8486 0.2688
C -1.3480 -1.7847 -0.8123
C -0.0394 -1.2600 -1.3964
O -0.0058 -1.5965 -2.7725
C 1.2090 -1.1899 -3.3811
C 1.3896 0.3158 -3.3030
C 1.3388 0.7712 -1.8492
C 0.0786 0.2466 -1.1851
N 0.0795 0.5891 0.2373
N -0.2003 1.2387 2.9377
N 1.0112 0.7256 3.0853
C 1.5728 1.6210 3.8852
N 0.7373 2.6260 4.2155
N -0.3911 2.3625 3.6021
H -2.4621 0.3191 3.7432
H -1.9041 1.4063 1.8341
H -0.1908 -1.0806 1.5446
H -2.5819 -1.3774 0.9258
H -2.4506 -0.0253 -0.1874
H -1.1986 -2.7847 -0.4057
H -2.0626 -1.8708 -1.6304
H 0.8223 -1.7291 -0.8955
H 1.1590 -1.5334 -4.4119
H 2.0509 -1.6942 -2.8884
H 0.5925 0.7960 -3.8738
H 2.3392 0.5956 -3.7615
H 2.2072 0.3678 -1.3154
H 1.3825 1.8576 -1.7675
H -0.7853 0.7158 -1.6679
H 1.0283 0.5811 0.5883
H 2.5882 1.5495 4.2275

### O[C@H]([C@H]1CC[C@@H]2OCCC[C@H]2N1)n1ncnn1, C10H17N5O2

Harmonic vibrations (cm^-1): 38, 53, 66, 113, 153, 158, 198, 238, 254, 269, 303, 345, 382, 397, 426, 438, 466, 512, 529, 532, 581, 623, 677, 719, 745, 791, 822, 865, 868, 883, 898, 918, 938, 948, 988, 1011, 1023, 1039, 1048, 1055, 1061, 1125, 1131, 1143, 1153, 1160, 1160, 1170, 1177, 1204, 1208, 1217, 1248, 1260, 1271, 1297, 1312, 1315, 1319, 1331, 1337, 1345, 1371, 1373, 1383, 1389, 1396, 1402, 1416, 1416, 1423, 1474, 1485, 1487, 1497, 1498, 1504, 1510, 1513, 2925, 2982, 3011, 3022, 3026, 3035, 3040, 3042, 3083, 3089, 3094, 3102, 3113, 3121, 3293, 3461, 3657
Zero-point energy: 182.8 kcal/mol
Entropy at 298.15 K (vibrations below 60 cm^-1 counted as 60): 492.4 J/(mol K)
Rotational constants (GHz): 1.007, 0.265, 0.257

34
C10H17N5O2
O -1.6649 2.1814 2.1050
C -0.3644 2.2489 1.6425
C -0.2184 1.5282 0.3041
C 1.2177 1.4152 -0.1945
C 1.2384 0.6818 -1.5340
C 0.5145 -0.6428 -1.4145
O 0.5111 -1.2717 -2.6808
C -0.0741 -2.5632 -2.6140
C -1.5202 -2.4983 -2.1537
C -1.6166 -1.7879 -0.8070
C -0.9105 -0.4476 -0.8924
N -0.9111 0.2415 0.3952
N 0.5709 1.6966 2.6359
N 0.5998 0.4225 2.9977
C 1.5964 0.4259 3.8726
N 2.1495 1.6438 4.0286
N 1.4813 2.4423 3.2301
H -2.0228 1.3578 1.7374
H -0.0584 3.2897 1.5627
H -0.7883 2.1327 -0.4088
H 1.6630 2.4071 -0.2923
H 1.8133 0.8632 0.5373
H 0.7356 1.2780 -2.2996
H 2.2599 0.5114 -1.8718
H 1.0472 -1.2860 -0.6928
H 0.0079 -2.9830 -3.6139
H 0.5091 -3.1896 -1.9264
H -1.9283 -3.5080 -2.0906
H -2.1016 -1.9533 -2.8999
H -1.1292 -2.3935 -0.0354
H -2.6533 -1.6467 -0.5019
H -1.4383 0.1910 -1.6097
H -0.4379 -0.3353 1.0873
H 1.9228 -0.4523 4.3978